Bond dissociation enthalpy by substituent, calculated (isolated molecules, 298.15 K, from a machine-learned potential, ±0.5 kcal/mol)

| substituent | molecule | product | bond dissociation enthalpy (kcal/mol) |
| --- | --- | --- | --- |
| 4-methylphenyl | Cc1ccc(-c2cccc(C)c2)cc1 | Cc1[c]c(-c2ccc(C)cc2)ccc1 + [H] | 112.3 |
| fluoromethyl | Cc1cccc(CF)c1 | Cc1[c]c(CF)ccc1 + [H] | 112.5 |
| carboxymethyl | Cc1cccc(CC(=O)O)c1 | Cc1[c]c(CC(=O)O)ccc1 + [H] | 112.8 |
| cyanomethyl | Cc1cccc(CC#N)c1 | Cc1[c]c(CC#N)ccc1 + [H] | 112.9 |
| difluoromethyl | Cc1cccc(C(F)F)c1 | Cc1[c]c(C(F)F)ccc1 + [H] | 113.0 |
| hydroxy | Cc1cccc(O)c1 | Cc1[c]c(O)ccc1 + [H] | 113.1 |
| formyl | Cc1cccc(C=O)c1 | Cc1[c]c(C=O)ccc1 + [H] | 113.2 |
| nitro | Cc1cccc([N+](=O)[O-])c1 | Cc1[c]c([N+](=O)[O-])ccc1 + [H] | 115.3 |

| substituent | molecule | product | bond dissociation enthalpy (kcal/mol) |
| --- | --- | --- | --- |
| ethyl | CCc1cocc1OC(C)=O | CCc1[c]occ1OC(C)=O + [H] | 119.7 |
| cyclopropyl | CC(=O)Oc1cocc1C1CC1 | CC(=O)Oc1co[c]c1C1CC1 + [H] | 119.7 |
| benzyl | CC(=O)Oc1cocc1Cc1ccccc1 | CC(=O)Oc1co[c]c1Cc1ccccc1 + [H] | 119.7 |
| methyl | CC(=O)Oc1cocc1C | CC(=O)Oc1co[c]c1C + [H] | 119.8 |
| hydroxymethyl | CC(=O)Oc1cocc1CO | CC(=O)Oc1co[c]c1CO + [H] | 120.0 |
| trifluoromethyl | CC(=O)Oc1cocc1C(F)(F)F | CC(=O)Oc1co[c]c1C(F)(F)F + [H] | 121.2 |
| hydroxy | CC(=O)Oc1cocc1O | CC(=O)Oc1co[c]c1O + [H] | 121.2 |
| acetamido | CC(=O)Nc1cocc1OC(C)=O | CC(=O)Nc1[c]occ1OC(C)=O + [H] | 121.7 |

| substituent | molecule | product | bond dissociation enthalpy (kcal/mol) |
| --- | --- | --- | --- |
| cyclopropyl | CC(=O)c1cccc(C(=O)CC2CC2)c1 | CC(=O)c1[c]ccc(C(=O)CC2CC2)c1 + [H] | 112.0 |
| hydroxymethyl | CC(=O)c1cccc(C(=O)CCO)c1 | CC(=O)c1[c]ccc(C(=O)CCO)c1 + [H] | 112.1 |
| amino | CC(=O)c1cccc(C(=O)CN)c1 | CC(=O)c1[c]ccc(C(=O)CN)c1 + [H] | 112.1 |
| chloro | CC(=O)c1cccc(C(=O)CCl)c1 | CC(=O)c1[c]ccc(C(=O)CCl)c1 + [H] | 112.1 |
| acetoxy | CC(=O)OCC(=O)c1cccc(C(C)=O)c1 | CC(=O)OCC(=O)c1cc[c]c(C(C)=O)c1 + [H] | 112.1 |
| bromo | CC(=O)c1cccc(C(=O)CBr)c1 | CC(=O)c1[c]ccc(C(=O)CBr)c1 + [H] | 112.2 |
| nitro | CC(=O)c1cccc(C(=O)C[N+](=O)[O-])c1 | CC(=O)c1[c]ccc(C(=O)C[N+](=O)[O-])c1 + [H] | 112.3 |
| dimethylamino | CC(=O)c1cccc(C(=O)CN(C)C)c1 | CC(=O)c1[c]ccc(C(=O)CN(C)C)c1 + [H] | 113.3 |